A distorted molecule: calculated forces (eV/Å, ±0.009) and positions (Å); atoms in the order of the SMILES, hydrogens last

C#C[C@@H]1C=C(OC(C)=O)C1

Energy above the relaxed shape: 0.577 eV

atom	Fx (eV/Å)	Fy (eV/Å)	Fz (eV/Å)	x (Å)	y (Å)	z (Å)
C1	-0.054	0.023	-0.058	0.219	3.772	-1.657
C2	1.077	-0.520	1.101	0.569	2.908	-0.892
C3	-8.006	-2.535	-4.748	1.085	1.889	0.089
C4	0.728	0.704	0.543	1.014	0.436	-0.535
C5	0.301	0.469	-0.050	0.077	0.027	0.328
O6	-0.119	0.117	-0.114	-0.574	-1.130	0.645
C7	0.001	-0.037	-0.026	-0.249	-2.266	-0.042
C8	0.026	-0.003	0.027	-1.065	-3.417	0.459
O9	-0.023	0.010	0.004	0.573	-2.299	-0.911
C10	1.048	0.230	0.368	-0.140	1.340	1.008
H11	-0.047	-0.053	-0.006	-0.087	4.531	-2.334
H12	5.126	1.622	2.980	1.886	2.144	0.551
H13	0.005	-0.051	-0.002	1.588	-0.020	-1.321
H14	-0.006	-0.001	-0.017	-0.880	-3.559	1.523
H15	-0.002	0.013	0.003	-0.799	-4.312	-0.091
H16	0.000	0.002	-0.005	-2.123	-3.198	0.334
H17	0.132	0.143	-0.117	-1.111	1.802	0.843
H18	-0.184	-0.130	0.118	0.127	1.386	2.063

Bond to hydrogen, length, relaxed length, force on H away from its neighbour:
C1–H11 1.062 1.062 -0.021
C3–H12 0.959 1.090 6.147
C4–H13 1.075 1.075 0.026
C8–H14 1.089 1.089 -0.017
C8–H15 1.084 1.084 -0.013
C8–H16 1.088 1.088 0.001
C10–H17 1.088 1.088 -0.039
C10–H18 1.089 1.089 0.064